Molecules in contact, computed (gas phase, best geometry found, against the relaxed molecules far apart, from a machine-learned potential, ±0.004 eV)

pair	energy gained on contact (eV)
O=C1NC[C@@H]1Cl with C1CO1 (ethylene oxide)	0.385
c1ccc2ccccc2c1 (naphthalene) with ClCl (chlorine)	0.146
CS[C@@H](C)N=O with c1cnc[nH]1	0.296
C1CCOC1 (tetrahydrofuran) with NO (hydroxylamine)	0.350
O=CC1=C[C@@H]1Cl with Nc1ccccc1 (aniline)	0.293
C[SiH2]N(C)C with c1cc[nH]c1 (pyrrole)	0.294
NCCl with OC=O	0.420
O=c1cc[nH]c(=O)[nH]1 (uracil) with NO (hydroxylamine)	0.554
C[C@@H](Br)C(N)=O with COC=O (methyl formate)	0.374
C[SiH2]CF with O=c1cccc[nH]1 (2-pyridone)	0.328
SC#CCS with N (ammonia)	0.212
C=NC(=O)C[SiH3] with NC=O (formamide)	0.299

17
O=C1NC[C@@H]1Cl and C1CO1, energy gained on contact 0.385 eV
O -0.4582 -1.4652 0.9324
C 0.3232 -0.5657 1.1072
N 0.5577 0.6041 0.4581
C 1.7004 1.0096 1.2781
C 1.4405 -0.2554 2.1276
Cl 2.7447 -1.4374 2.1879
H 0.1138 0.9697 -0.3800
H 2.6537 0.9899 0.7559
H 1.5646 1.9535 1.8018
H 1.0879 -0.0754 3.1375
C -2.2553 -0.0024 -1.5424
C -1.1555 -0.5891 -2.2974
O -1.0926 0.7810 -1.8646
H -3.1519 0.3095 -2.0587
H -2.3486 -0.2606 -0.4962
H -0.4804 -1.2569 -1.7795
H -1.2439 -0.7092 -3.3678

20
c1ccc2ccccc2c1 and ClCl, energy gained on contact 0.146 eV
C 0.1986 -0.7197 -2.5685
C -0.2541 0.6162 -2.6471
C -0.6542 1.2783 -1.5158
C -0.6222 0.6356 -0.2537
C -1.0280 1.2957 0.9330
C -0.9799 0.6549 2.1431
C -0.5234 -0.6802 2.2228
C -0.1277 -1.3450 1.0893
C -0.1668 -0.7054 -0.1754
C 0.2429 -1.3647 -1.3598
H 0.5104 -1.2312 -3.4680
H -0.2826 1.1141 -3.6058
H -0.9994 2.3024 -1.5708
H -1.3734 2.3191 0.8672
H -1.2851 1.1688 3.0434
H -0.4855 -1.1757 3.1827
H 0.2204 -2.3682 1.1462
H 0.5928 -2.3866 -1.2939
Cl 2.5792 -0.0585 1.8272
Cl 4.4378 0.6505 2.0038

22
CS[C@@H](C)N=O and c1cnc[nH]1, energy gained on contact 0.296 eV
C 1.7517 0.5756 0.2131
S 0.3912 1.5444 0.8855
C -0.1950 0.4361 2.1781
C -1.2439 1.1326 3.0163
N -0.8303 -0.6674 1.4159
O -0.1689 -1.6819 1.3951
H 2.5268 0.4307 0.9611
H 2.1481 1.1523 -0.6189
H 1.4037 -0.3832 -0.1664
H 0.6388 0.0359 2.7564
H -0.7964 1.9692 3.5474
H -2.0475 1.5057 2.3841
H -1.6648 0.4383 3.7415
C -0.5002 0.2224 -2.5815
C 0.4173 -0.3597 -3.4121
N 0.6709 -1.6551 -3.0209
C -0.0894 -1.8474 -1.9677
N -0.8234 -0.7457 -1.6645
H -0.9390 1.2023 -2.5560
H 0.9049 0.0734 -4.2673
H -0.1469 -2.7504 -1.3854
H -1.4079 -0.6281 -0.8537